# Enthalpies of isomers (computed, gas phase, 298.15 K)

## C7H9NO2 (±0.8 kJ/mol)

isomer,ΔH relative to the lowest isomer listed (kJ/mol)
C#CC/C(C[C@H]1CO1)=N/O,0.0
C#CC/C(C[C@H]1CO1)=N\O,4.0

## C10H9ClO2S (±3 kJ/mol)

isomer,ΔH relative to the lowest isomer listed (kJ/mol)
O=CCSC(=O)Cc1ccc(Cl)cc1,0.0
O=CCOC(=S)Cc1ccc(Cl)cc1,62.7

## C13H14O3 (±1.1 kJ/mol)

isomer,ΔH relative to the lowest isomer listed (kJ/mol)
O=C(/C=C/[C@H](O)Cc1ccccc1)[C@H]1CO1,0.0
O=C(/C=C\[C@H](O)Cc1ccccc1)[C@@H]1CO1,2.3
O=C(/C=C\[C@H](O)Cc1ccccc1)[C@H]1CO1,1.3
O=C(/C=C/[C@H](O)Cc1ccccc1)[C@@H]1CO1,0.3

## C13H12BrNO2S (±3 kJ/mol)

isomer,ΔH relative to the lowest isomer listed (kJ/mol)
O=S(=O)(NCc1ccccc1)c1cccc(Br)c1,15.8
O=S(=O)(NCBr)c1cccc(-c2ccccc2)c1,0.0

## C6H13N3 (±0.8 kJ/mol)

isomer,ΔH relative to the lowest isomer listed (kJ/mol)
C1C[C@H]2NCN[C@@H]2CN1,4.8
C1C[C@H]2NCN[C@H]2CN1,0.0

## C9H12O2 (±2 kJ/mol)

isomer,ΔH relative to the lowest isomer listed (kJ/mol)
C#CC/C=C\O[C@H](C=C)CO,208.3
C=C/C=C/CO[C@H](C=C)C=O,121.9
CC(=O)OC1=C[C@H](C2CC2)C1,64.5
C=C/C(=C\C(=O)OC)C1CC1,35.7
C=CCCOC(=O)CC#CC,68.1
O=C[C@@H]1C=C[C@H](CCO)C=C1,0.0

## C14H24N4O4S2 (±1.4 kJ/mol)

isomer,ΔH relative to the lowest isomer listed (kJ/mol)
COc1nsnc1C(=O)OC[C@H](CCO)[C@H](N)C[C@H]1NCCCS1,8.4
COc1nsnc1C(=O)OC[C@H](CCO)[C@H](N)C[C@@H]1NCCCS1,0.0
COc1nsnc1C(=O)OC[C@H](CCO)[C@@H](N)C[C@H]1NCCCS1,7.4

## C6H9FO3 (±0.8 kJ/mol)

isomer,ΔH relative to the lowest isomer listed (kJ/mol)
O=C(/C=C\CF)OCCO,4.1
O=C(/C=C/CF)OCCO,0.0